# Computed bonds broken and formed (isolated molecules, 298.15 K, bond dissociation enthalpies in kJ/mol, from a machine-learned potential, ±2 kJ/mol)

CC(C=[N+]=[N-])CCF + chlorine (ClCl) -> FCCCl + CC(Cl)C=[N+]=[N-]: ΔH -93.0 kJ/mol
  broken: C-C in CC(C=[N+]=[N-])CCF 265.6, Cl-Cl in chlorine (ClCl) 242.0
  formed: C-Cl in FCCCl 352.2, C-Cl in CC(Cl)C=[N+]=[N-] 248.4

NC(Cc1ccccc1)C(=O)OCCl + hydrogen chloride (Cl) -> NC(Cc1ccccc1)C(=O)OC(Cl)Cl + hydrogen ([H][H]): ΔH 77.8 kJ/mol
  broken: C-H in NC(Cc1ccccc1)C(=O)OCCl 413.4, Cl-H in hydrogen chloride (Cl) 431.1
  formed: C-Cl in NC(Cc1ccccc1)C(=O)OC(Cl)Cl 331.3, H-H in hydrogen ([H][H]) 435.4

C#CCCC(=O)ON=Cc1ccccc1 + ammonia (N) -> aminoacetylene (C#CN) + CCC(=O)ON=Cc1ccccc1: ΔH 40.3 kJ/mol
  broken: C-C in C#CCCC(=O)ON=Cc1ccccc1 523.6, N-H in ammonia (N) 448.6
  formed: C-N in aminoacetylene (C#CN) 505.5, C-H in CCC(=O)ON=Cc1ccccc1 426.4

FC(F)(F)c1nccc(S)n1 + hydrogen fluoride (F) -> Fc1nccc(S)n1 + fluoroform (FC(F)F): ΔH 14.7 kJ/mol
  broken: C-C in FC(F)(F)c1nccc(S)n1 431.7, F-H in hydrogen fluoride (F) 570.3
  formed: C-F in Fc1nccc(S)n1 541.2, C-H in fluoroform (FC(F)F) 446.1